# Conformers (calculated, isolated molecules, atoms numbered as in the SMILES, hydrogens last, from a machine-learned potential, ±0.4 kJ/mol)

## CC(=O)[C@](O)(C#N)CF

conformer: shape | relative energy (kJ/mol)
1: C1-C2-C4-O5 -176°; C2-C4-O5-H13 -5°; C2-C4-C8-F9 -48°; hydrogen bond O5-H···O3 1.95 Å | 0.0
2: C1-C2-C4-O5 177°; C2-C4-O5-H13 -1°; C2-C4-C8-F9 66°; hydrogen bond O5-H···O3 1.92 Å | 1.5
3: C1-C2-C4-O5 43°; C2-C4-O5-H13 172°; C2-C4-C8-F9 -173° | 9.4
4: C1-C2-C4-O5 168°; C2-C4-O5-H13 5°; C2-C4-C8-F9 178°; hydrogen bond O5-H···O3 1.96 Å | 12.4

## CC(=O)[C@](O)(C#N)C[N+](=O)[O-]

1: C1-C2-C4-O5 -174°; C2-C4-O5-H15 -9°; C2-C4-C8-N9 -62°; C4-C8-N9-O10 -136°; hydrogen bond O5-H···O3 1.94 Å | 0.0
2: C1-C2-C4-O5 48°; C2-C4-O5-H15 174°; C2-C4-C8-N9 176°; C4-C8-N9-O10 -151°; hydrogen bond O5-H···O11 1.98 Å | 5.8
3: C1-C2-C4-O5 32°; C2-C4-O5-H15 68°; C2-C4-C8-N9 -60°; C4-C8-N9-O10 164°; hydrogen bond O5-H···O11 2.00 Å | 6.5
4: C1-C2-C4-O5 127°; C2-C4-O5-H15 33°; C2-C4-C8-N9 67°; C4-C8-N9-O10 138°; hydrogen bond O5-H···O3 2.14 Å | 13.6

## CC(=O)[C@](O)(C#N)Cc1ccc(F)cc1

1: C1-C2-C4-O5 172°; C2-C4-O5-H19 2°; C2-C4-C8-C9 -53°; C4-C8-C9-C10 105°; hydrogen bond O5-H···O3 1.93 Å | 0.0
2: C1-C2-C4-O5 180°; C2-C4-O5-H19 -4°; C2-C4-C8-C9 -53°; C4-C8-C9-C10 113°; hydrogen bond O5-H···O3 1.93 Å | 0.0
3: C1-C2-C4-O5 151°; C2-C4-O5-H19 21°; C2-C4-C8-C9 57°; C4-C8-C9-C10 -98°; hydrogen bond O5-H···O3 2.01 Å | 1.7
4: C1-C2-C4-O5 -180°; C2-C4-O5-H19 -5°; C2-C4-C8-C9 -179°; C4-C8-C9-C10 -95°; hydrogen bond O5-H···O3 1.94 Å | 2.4

## CC(=O)C[C@](O)(C#N)CC#N

1: C1-C2-C4-C5 163°; C2-C4-C5-O6 58°; C4-C5-O6-H17 -53°; C4-C5-C9-C10 -56°; hydrogen bond O6-H···O3 1.93 Å | 0.0
2: C1-C2-C4-C5 -161°; C2-C4-C5-O6 -61°; C4-C5-O6-H17 53°; C4-C5-C9-C10 50°; hydrogen bond O6-H···O3 1.97 Å | 4.1
3: C1-C2-C4-C5 162°; C2-C4-C5-O6 59°; C4-C5-O6-H17 -56°; C4-C5-C9-C10 -180°; hydrogen bond O6-H···O3 1.95 Å | 9.2
4: C1-C2-C4-C5 -167°; C2-C4-C5-O6 177°; C4-C5-O6-H17 -178°; C4-C5-C9-C10 -169° | 13.0

## CC(=O)C[C@](O)(C#N)CC=O

1: C1-C2-C4-C5 161°; C2-C4-C5-O6 58°; C4-C5-O6-H17 -54°; C4-C5-C9-C10 61°; C5-C9-C10-O11 -6°; hydrogen bond O6-H···O3 1.92 Å | 0.0
2: C1-C2-C4-C5 160°; C2-C4-C5-O6 57°; C4-C5-O6-H17 -52°; C4-C5-C9-C10 -68°; C5-C9-C10-O11 90°; hydrogen bond O6-H···O3 1.91 Å | 0.0
3: C1-C2-C4-C5 162°; C2-C4-C5-O6 59°; C4-C5-O6-H17 -55°; C4-C5-C9-C10 -177°; C5-C9-C10-O11 149°; hydrogen bond O6-H···O3 1.96 Å | 2.7
4: C1-C2-C4-C5 -163°; C2-C4-C5-O6 176°; C4-C5-O6-H17 180°; C4-C5-C9-C10 -173°; C5-C9-C10-O11 10°; hydrogen bond O6-H···O11 1.99 Å | 2.7
5: C1-C2-C4-C5 -152°; C2-C4-C5-O6 -63°; C4-C5-O6-H17 52°; C4-C5-C9-C10 56°; C5-C9-C10-O11 -80°; hydrogen bond O6-H···O3 1.96 Å | 3.6